Computed heats of reaction (isolated molecules, 298.15 K, ±0.6 kcal/mol)

reaction: type | heat of reaction (kcal/mol)
N#CC1CCN(CN)C1 + O → NCN1CCC(C(N)=O)C1: addition of water to the C≡N bond | -19.4
N#CC1CCN(CN)C1 + ClCl → N#CC1(Cl)CCN(CN)C1 + Cl: chlorination of a saturated carbon | -24.9
CSc1cnc(S)nc1 + O[N+](=O)[O-] → CSc1cnc(S)nc1[N+](=O)[O-] + O: nitration of the aromatic ring with nitric acid | -24.6
CSc1cnc(S)nc1 + OO → CS(=O)c1cnc(S)nc1 + O: oxidation of the sulfur atom with hydrogen peroxide | -49.2
N#CCC=NCC(N)=O + ClCl → N#CCC=NC(Cl)C(N)=O + Cl: chlorination of a saturated carbon | -25.8
N#CCC=NCC(N)=O + O → N + N#CCC=NCC(=O)O: hydrolysis of the C(=O)-N bond | 4.3
O=C(Br)CCCl + ClCl → O=C(Br)CC(Cl)Cl + Cl: chlorination of a saturated carbon | -25.4
O=C(Br)CCCl + C → CC(=O)Br + CCCl: exchange of groups with methane | 0.8
C#CC(C=C)SC#N + ClCl → C#CC(Cl)(C=C)SC#N + Cl: chlorination of a saturated carbon | -23.9
C#CC(C=C)SC#N + Br → C#CC(SC#N)C(C)Br: addition of hydrogen bromide to the C=C bond | -18.6
CC(=S)c1cccs1 + O[N+](=O)[O-] → CC(=S)c1cc([N+](=O)[O-])cs1 + O: nitration of the aromatic ring with nitric acid | -28.3
CC(=S)c1cccs1 + O[N+](=O)[O-] → CC(=S)c1ccc([N+](=O)[O-])s1 + O: nitration of the aromatic ring with nitric acid | -25.2